Effects of one substituent, calculated (isolated molecules, 298.15 K, machine-learned potential, ±0.6 kcal/mol)

**Bond dissociation enthalpy**

substituent	molecule	product	bond dissociation enthalpy (kcal/mol)
bromo	CP(C)CCCBr	CP(C)C[CH]CBr + [H]	94.6
chloro	CP(C)CCCCl	CP(C)C[CH]CCl + [H]	96.5
amino	CP(C)CCCN	CP(C)C[CH]CN + [H]	96.9
H	CCCP(C)C	C[CH]CP(C)C + [H]	97.0
vinyl	C=CCCCP(C)C	C=CC[CH]CP(C)C + [H]	97.3
fluoromethyl	CP(C)CCCCF	CP(C)C[CH]CCF + [H]	97.5
formyl	CP(C)CCCC=O	CP(C)C[CH]CC=O + [H]	97.9

substituent	molecule	product	bond dissociation enthalpy (kcal/mol)
2-thienyl	O=CCC(CC1CC1)c1cccs1	O=[C]CC(CC1CC1)c1cccs1 + [H]	88.6
silyl	O=CCC([SiH3])CC1CC1	O=[C]CC([SiH3])CC1CC1 + [H]	88.7
benzyl	O=CCC(Cc1ccccc1)CC1CC1	O=[C]CC(Cc1ccccc1)CC1CC1 + [H]	88.8
cyclopropyl	O=CCC(CC1CC1)C1CC1	O=[C]CC(CC1CC1)C1CC1 + [H]	89.0
methyl	CC(CC=O)CC1CC1	CC(C[C]=O)CC1CC1 + [H]	89.1
vinyl	C=CC(CC=O)CC1CC1	C=CC(C[C]=O)CC1CC1 + [H]	89.1
H	O=CCCCC1CC1	O=[C]CCCC1CC1 + [H]	89.2
amino	NC(CC=O)CC1CC1	NC(C[C]=O)CC1CC1 + [H]	89.5
difluoromethyl	O=CCC(CC1CC1)C(F)F	O=[C]CC(CC1CC1)C(F)F + [H]	89.6

**Hydration of the carbonyl group with O**

substituent	molecule	product	reaction enthalpy (kcal/mol)
methylsulfonyl	CS(=O)(=O)CC(=O)COS(C)(=O)=O	CS(=O)(=O)CC(O)(O)COS(C)(=O)=O	-10.8
acetoxy	CC(=O)OCC(=O)COS(C)(=O)=O	CC(=O)OCC(O)(O)COS(C)(=O)=O	-10.6
methoxycarbonyl	COC(=O)CC(=O)COS(C)(=O)=O	COC(=O)CC(O)(O)COS(C)(=O)=O	-9.5
H	CC(=O)COS(C)(=O)=O	CC(O)(O)COS(C)(=O)=O	-7.3
methyl	CCC(=O)COS(C)(=O)=O	CCC(O)(O)COS(C)(=O)=O	-6.6
benzyl	CS(=O)(=O)OCC(=O)CCc1ccccc1	CS(=O)(=O)OCC(O)(O)CCc1ccccc1	-6.5
tert-butyl	CC(C)(C)CC(=O)COS(C)(=O)=O	CC(C)(C)CC(O)(O)COS(C)(=O)=O	-2.5